**Computed acidities (gas phase, 298.15 K, ±0.02 eV)**

CCCC=CC(=O)CC(=O)O:

| ion formed | atom | deprotonation enthalpy (eV) |
| --- | --- | --- |
| CCCC=CC(=O)[CH-]C(=O)O | C | 14.258 |
| CCCC=CC(=O)CC(=O)[O-] | O | 14.627 |

CS(=O)(=O)c1cccc(CO)c1:

| ion formed | atom | deprotonation enthalpy (eV) |
| --- | --- | --- |
| CS(=O)(=O)c1cccc(C[O-])c1 | O | 15.590 |
| [CH2-]S(=O)(=O)c1cccc(CO)c1 | C | 15.652 |

CN(C)COC(=O)CC=O:

| ion formed | atom | deprotonation enthalpy (eV) |
| --- | --- | --- |
| CN(C)COC(=O)[CH-]C=O | C | 14.656 |